**Conformers (computed, gas phase, atoms numbered as in the SMILES, hydrogens last, ±0.004 eV)**

C[C@H](OB(O)O)c1nccnn1

conformer	shape	energy above the lowest (eV)
1	C1-C2-O3-B4 155°; C2-O3-B4-O5 12°; O3-B4-O5-H17 16°; O3-B4-O6-H18 3°; C1-C2-C7-N8 28°; hydrogen bond O5-H···N12 2.01 Å	0.000
2	C1-C2-O3-B4 172°; C2-O3-B4-O5 -12°; O3-B4-O5-H17 178°; O3-B4-O6-H18 178°; C1-C2-C7-N8 -61°	0.150
3	C1-C2-O3-B4 170°; C2-O3-B4-O5 174°; O3-B4-O5-H17 177°; O3-B4-O6-H18 180°; C1-C2-C7-N8 117°	0.153

C[Si](C)(C)[C@H]1C[C@H]1/C=C/C(N)=O

conformer	shape	energy above the lowest (eV)
1	C1-Si2-C5-C6 -8°; C6-C7-C8-C9 -150°; C8-C9-C10-N11 -178°; C9-C10-N11-H28 175°	0.000
2	C1-Si2-C5-C6 -136°; C6-C7-C8-C9 -150°; C8-C9-C10-N11 -179°; C9-C10-N11-H28 -1°	0.002
3	C1-Si2-C5-C6 113°; C6-C7-C8-C9 -16°; C8-C9-C10-N11 177°; C9-C10-N11-H28 -174°	0.061
4	C1-Si2-C5-C6 -141°; C6-C7-C8-C9 -154°; C8-C9-C10-N11 -20°; C9-C10-N11-H28 -172°	0.079

C[Si](C)(C)[C@H]1C[C@@H]1/C=C\C(N)=O

conformer	shape	energy above the lowest (eV)
1	C1-Si2-C5-C6 96°; C6-C7-C8-C9 156°; C8-C9-C10-N11 -175°; C9-C10-N11-H28 11°	0.000
2	C1-Si2-C5-C6 -28°; C6-C7-C8-C9 157°; C8-C9-C10-N11 -173°; C9-C10-N11-H28 13°	0.001
3	C1-Si2-C5-C6 -155°; C6-C7-C8-C9 160°; C8-C9-C10-N11 35°; C9-C10-N11-H28 168°	0.098
4	C1-Si2-C5-C6 -157°; C6-C7-C8-C9 141°; C8-C9-C10-N11 -36°; C9-C10-N11-H28 -168°	0.108

CS(=O)(=O)CCCc1ccc([N+](=O)[O-])cc1

conformer	shape	energy above the lowest (eV)
1	C1-S2-C5-C6 170°; S2-C5-C6-C7 71°; C5-C6-C7-C8 60°; C6-C7-C8-C9 -103°; C10-C11-N12-O13 0°	0.000
2	C1-S2-C5-C6 -62°; S2-C5-C6-C7 -69°; C5-C6-C7-C8 -59°; C6-C7-C8-C9 -78°; C10-C11-N12-O13 1°	0.045
3	C1-S2-C5-C6 -179°; S2-C5-C6-C7 -177°; C5-C6-C7-C8 -61°; C6-C7-C8-C9 112°; C10-C11-N12-O13 -2°	0.062
4	C1-S2-C5-C6 165°; S2-C5-C6-C7 68°; C5-C6-C7-C8 178°; C6-C7-C8-C9 83°; C10-C11-N12-O13 180°	0.070
5	C1-S2-C5-C6 70°; S2-C5-C6-C7 176°; C5-C6-C7-C8 64°; C6-C7-C8-C9 -105°; C10-C11-N12-O13 -1°	0.077

CP(C)COC(=O)c1ccc[nH]1

conformer	shape	energy above the lowest (eV)
1	C1-P2-C4-O5 51°; P2-C4-O5-C6 -101°; C4-O5-C6-O7 -3°; O5-C6-C8-C9 0°	0.000
2	C1-P2-C4-O5 -50°; P2-C4-O5-C6 -175°; C4-O5-C6-O7 0°; O5-C6-C8-C9 1°	0.026
3	C1-P2-C4-O5 51°; P2-C4-O5-C6 -179°; C4-O5-C6-O7 0°; O5-C6-C8-C9 -1°	0.026
4	C1-P2-C4-O5 51°; P2-C4-O5-C6 -101°; C4-O5-C6-O7 -2°; O5-C6-C8-C9 -179°	0.058

CCOc1ncc(C#N)c(C(N)=O)n1

conformer	shape	energy above the lowest (eV)
1	C1-C2-O3-C4 -180°; C2-O3-C4-N5 0°; C7-C10-C11-N12 -180°; C10-C11-N12-H21 0°	0.000
2	C1-C2-O3-C4 -81°; C2-O3-C4-N5 -2°; C7-C10-C11-N12 179°; C10-C11-N12-H21 0°	0.016
3	C1-C2-O3-C4 -180°; C2-O3-C4-N5 -180°; C7-C10-C11-N12 -180°; C10-C11-N12-H21 -1°	0.043
4	C1-C2-O3-C4 -81°; C2-O3-C4-N5 179°; C7-C10-C11-N12 -178°; C10-C11-N12-H21 -179°	0.066